Geometry of C1CC[C@H]2O[C@H]3CS[C@H](C[C@@]45CCC[C@H]4CNCO5)C[C@@H]3[C@H]2C1, C19H31NO2S, computed (gas phase, Å, at the energy minimum)

54
C1CC[C@H]2O[C@H]3CS[C@H](C[C@@]45CCC[C@H]4CNCO5)C[C@@H]3[C@H]2C1
C 4.47 2.20 0.41
C 4.80 2.94 -0.90
C 3.61 3.00 -1.86
C 2.33 3.27 -1.10
O 1.22 3.31 -2.01
C 0.16 2.58 -1.42
C -0.85 2.12 -2.44
S -2.16 1.20 -1.60
C -1.18 -0.03 -0.67
C -2.21 -0.83 0.12
C -1.64 -2.01 0.94
C -1.27 -1.56 2.35
C -2.63 -1.48 3.08
C -3.63 -2.33 2.24
C -2.71 -3.07 1.29
C -3.20 -3.79 0.05
N -2.04 -4.34 -0.67
C -1.04 -3.34 -0.91
O -0.57 -2.64 0.26
C -0.07 0.61 0.16
C 0.85 1.42 -0.72
C 2.02 2.14 -0.07
C 3.25 1.29 0.24
H 5.33 1.62 0.75
H 4.25 2.92 1.20
H 5.14 3.95 -0.67
H 5.63 2.44 -1.41
H 3.75 3.77 -2.62
H 3.49 2.05 -2.39
H 2.39 4.24 -0.59
H -0.36 3.20 -0.67
H -1.34 2.96 -2.94
H -0.36 1.50 -3.20
H -0.71 -0.68 -1.41
H -2.97 -1.18 -0.58
H -2.73 -0.15 0.81
H -0.73 -0.61 2.38
H -0.63 -2.32 2.79
H -2.97 -0.45 3.17
H -2.55 -1.87 4.09
H -4.23 -3.00 2.85
H -4.32 -1.68 1.69
H -2.16 -3.81 1.88
H -3.87 -4.61 0.30
H -3.74 -3.13 -0.62
H -1.64 -5.09 -0.13
H -0.16 -3.80 -1.34
H -1.45 -2.62 -1.61
H 0.49 -0.18 0.66
H -0.51 1.25 0.93
H 1.25 0.77 -1.51
H 1.68 2.60 0.86
H 3.08 0.70 1.13
H 3.43 0.58 -0.58

Rotational constants (GHz): 0.452, 0.125, 0.115